Bonds broken and formed, calculated (gas phase, 298.15 K, bond dissociation enthalpies in kcal/mol, ±0.6 kcal/mol)

COC(COC(F)(F)F)=NCCC(C)=O + water, O → acetic acid, CC(=O)O + CCN=C(COC(F)(F)F)OC; broken C-C in COC(COC(F)(F)F)=NCCC(C)=O 86.7, O-H in water, O 118.6; formed C-O in acetic acid, CC(=O)O 109.3, C-H in CCN=C(COC(F)(F)F)OC 102.3; ΔH 205.3 - 211.6 = -6.3 kcal/mol